**Enthalpies of homolysis (calculated, isolated molecules, 298.15 K, from a machine-learned potential, ±2 kJ/mol)**

CCCC(=O)C=[N+]=[N-]:

bond,radicals formed,enthalpy of homolysis (kJ/mol)
C-C,[CH3] + [CH2]CC(=O)C=[N+]=[N-],371.9
C-C,[CH2]C + [CH2]C(=O)C=[N+]=[N-],348.7
C-C,[CH2]CC + [N-]=[N+]=C[C]=O,347.4
C-C,CCC[C]=O + [CH]=[N+]=[N-],368.4
C-H,[CH2]CCC(=O)C=[N+]=[N-] + [H],424.5
C-H,C[CH]CC(=O)C=[N+]=[N-] + [H],409.7
C-H,CC[CH]C(=O)C=[N+]=[N-] + [H],389.7
C-H,CCCC(=O)[C]=[N+]=[N-] + [H],437.0

CN(C)CC(=O)C=[N+]=[N-]:

bond,radicals formed,enthalpy of homolysis (kJ/mol)
C-N,[CH3] + C[N]CC(=O)C=[N+]=[N-],328.1
C-N,C[N]C + [CH2]C(=O)C=[N+]=[N-],314.0
C-C,[CH2]N(C)C + [N-]=[N+]=C[C]=O,317.9
C-C,CN(C)C[C]=O + [CH]=[N+]=[N-],371.9
C-H,[CH2]N(C)CC(=O)C=[N+]=[N-] + [H],398.3
C-H,CN(C)[CH]C(=O)C=[N+]=[N-] + [H],343.3
C-H,CN(C)CC(=O)[C]=[N+]=[N-] + [H],441.2

COC(=O)CC(=O)C=[N+]=[N-]:

bond,radicals formed,enthalpy of homolysis (kJ/mol)
C-O,[CH3] + [N-]=[N+]=CC(=O)CC([O])=O,372.5
C-O,C[O] + [N-]=[N+]=CC(=O)C[C]=O,422.9
C-C,CO[C]=O + [CH2]C(=O)C=[N+]=[N-],365.2
C-C,[CH2]C(=O)OC + [N-]=[N+]=C[C]=O,329.0
C-C,COC(=O)C[C]=O + [CH]=[N+]=[N-],378.0
C-H,[CH2]OC(=O)CC(=O)C=[N+]=[N-] + [H],417.7
C-H,COC(=O)[CH]C(=O)C=[N+]=[N-] + [H],403.1
C-H,COC(=O)CC(=O)[C]=[N+]=[N-] + [H],440.9

COCC(=O)C=[N+]=[N-]:

bond,radicals formed,enthalpy of homolysis (kJ/mol)
C-O,[CH3] + [N-]=[N+]=CC(=O)C[O],348.8
C-O,C[O] + [CH2]C(=O)C=[N+]=[N-],325.3
C-C,[CH2]OC + [N-]=[N+]=C[C]=O,324.8
C-C,COC[C]=O + [CH]=[N+]=[N-],367.4
C-H,[CH2]OCC(=O)C=[N+]=[N-] + [H],404.7
C-H,CO[CH]C(=O)C=[N+]=[N-] + [H],364.1
C-H,COCC(=O)[C]=[N+]=[N-] + [H],437.0

N#CCCC(=O)C=[N+]=[N-]:

bond,radicals formed,enthalpy of homolysis (kJ/mol)
C-C,[C]#N + [CH2]CC(=O)C=[N+]=[N-],502.6
C-C,[CH2]C#N + [CH2]C(=O)C=[N+]=[N-],324.5
C-C,[CH2]CC#N + [N-]=[N+]=C[C]=O,351.7
C-C,N#CCC[C]=O + [CH]=[N+]=[N-],374.7
C-H,N#C[CH]CC(=O)C=[N+]=[N-] + [H],387.8
C-H,N#CC[CH]C(=O)C=[N+]=[N-] + [H],399.2
C-H,N#CCCC(=O)[C]=[N+]=[N-] + [H],442.4

[N-]=[N+]=CC(=O)CC(F)(F)F:

bond,radicals formed,enthalpy of homolysis (kJ/mol)
C-C,[CH]=[N+]=[N-] + O=[C]CC(F)(F)F,375.9
C-C,[N-]=[N+]=C[C]=O + [CH2]C(F)(F)F,348.6
C-C,[CH2]C(=O)C=[N+]=[N-] + F[C](F)F,388.0
C-F,[N-]=[N+]=CC(=O)C[C](F)F + [F],531.5
C-H,[N-]=[N+]=[C]C(=O)CC(F)(F)F + [H],445.9
C-H,[N-]=[N+]=CC(=O)[CH]C(F)(F)F + [H],412.6

[N-]=[N+]=CC(=O)CC1CCC1:

bond,radicals formed,enthalpy of homolysis (kJ/mol)
C-C,[CH]=[N+]=[N-] + O=[C]CC1CCC1,365.8
C-C,[N-]=[N+]=C[C]=O + [CH2]C1CCC1,341.6
C-C,[CH2]C(=O)C=[N+]=[N-] + [CH]1CCC1,352.8
C-H,[N-]=[N+]=[C]C(=O)CC1CCC1 + [H],434.3
C-H,[N-]=[N+]=CC(=O)[CH]C1CCC1 + [H],383.5
C-H,[N-]=[N+]=CC(=O)C[C]1CCC1 + [H],408.2
C-H,[N-]=[N+]=CC(=O)CC1[CH]CC1 + [H],419.6
C-H,[N-]=[N+]=CC(=O)CC1C[CH]C1 + [H],416.9

[N-]=[N+]=CC(=O)CC=O:

bond,radicals formed,enthalpy of homolysis (kJ/mol)
C-C,[CH]=[N+]=[N-] + O=[C]CC=O,376.2
C-C,[N-]=[N+]=C[C]=O + [CH2]C=O,314.9
C-C,[CH2]C(=O)C=[N+]=[N-] + [CH]=O,322.3
C-H,[N-]=[N+]=[C]C(=O)CC=O + [H],442.2
C-H,[N-]=[N+]=CC(=O)[CH]C=O + [H],376.1
C-H,[N-]=[N+]=CC(=O)C[C]=O + [H],376.2